Calculated reaction thermochemistry (isolated molecules, 298.15 K, from a machine-learned potential, ±0.03 eV)

reaction	type	ΔH (eV)
C=CC1NC(=O)C1c1ccccc1 + hydrogen bromide, Br = CC(Br)C1NC(=O)C1c1ccccc1	addition of hydrogen bromide to the C=C bond	-0.884